Geometry, calculated (gas phase, Å, at the energy minimum):

O=S(=O)(N[C@@]12CCCC[C@H]1SCS2)[C@@H]1CCOC1, C11H19NO3S3:

37
C11H19NO3S3
C 1.1018 -2.3195 1.3161
O 2.1142 0.8954 -0.7360
H -3.2271 -0.8311 2.1869
C -2.4071 -0.9677 1.4874
H 0.2474 2.0983 -2.1494
C -0.4715 2.2466 -0.1314
H 0.5290 2.3503 0.2818
H -2.5711 3.2113 -1.7593
H -3.4346 1.0257 -2.4366
S -3.0218 -0.9225 -0.2285
H -2.9878 1.4551 -0.0307
H -1.8057 0.3845 -2.6294
C -0.4904 2.6800 -1.5976
H 4.1082 -3.3164 1.7588
H 1.5610 -0.2140 1.6754
C -1.8714 2.5126 -2.2273
O 2.0978 -3.3145 1.4510
H -1.8310 2.7669 -3.2864
C 3.2631 -2.6515 1.9119
H 0.4129 -2.6439 0.5374
N -0.1474 -0.1416 -0.7306
H 3.9142 -0.5842 1.5371
H -1.9457 -1.9383 1.6515
O 1.7273 -1.4109 -1.5852
H 3.1737 -2.4212 2.9801
H 3.7254 -1.6010 0.0965
H -0.1812 3.7237 -1.6568
C 3.3245 -1.3756 1.0831
S 1.4675 -0.3746 -0.6382
C -2.3866 0.7321 -0.5842
H -1.1469 2.8714 0.4569
H -0.6354 -1.0029 -0.9532
C -2.4127 1.0909 -2.0622
H 0.5518 -2.1929 2.2536
C 1.8354 -1.0054 0.9819
C -0.9678 0.8075 0.0033
S -1.2122 0.3774 1.7722

Rotational constants (GHz): 0.538, 0.263, 0.216

O=S(=O)(N[C@@]12CCCC[C@H]1SCS2)[C@H]1CCOC1, C11H19NO3S3:

37
C11H19NO3S3
S 0.6111 -1.8912 -2.3806
C -1.6867 -2.1307 1.6104
H 2.3187 2.2273 -0.9552
C 0.5373 3.5831 1.1484
N -0.6013 -0.1040 -0.2727
H 0.1108 4.2916 -1.3344
H -1.9332 -2.4973 2.6071
S 1.9995 -0.9788 0.1115
C 1.1136 4.0285 -0.9845
C -0.2214 -1.6952 1.5974
H 0.9165 3.6197 2.1647
H -0.0509 -0.9072 2.3272
C 2.1477 -1.1941 -1.6915
H 1.8583 4.5169 -1.6062
C -1.5294 -2.7986 -0.8313
C -0.0635 -2.3951 -0.7803
O -1.6948 2.0512 -0.4373
C 0.7222 2.1935 0.4940
H -2.1352 -1.9636 -1.1854
H -1.6577 -3.6232 -1.5331
S -0.8327 1.3401 0.4541
H 1.3993 1.5621 1.0625
H 0.4255 -2.5375 1.8519
C 0.1837 -1.2347 0.1976
C -1.9681 -3.2164 0.5741
H -1.4350 -4.1304 0.8522
O 1.2993 4.4703 0.3511
H 2.3320 -0.2410 -2.1809
H -0.5167 3.8751 1.1430
H 0.7291 1.9994 -1.7017
H -2.3185 -1.2624 1.4257
H -0.5982 -0.0148 -1.2835
H 2.9820 -1.8660 -1.8733
H -3.0306 -3.4593 0.5670
O -1.2078 1.1079 1.8131
H 0.5260 -3.2373 -0.4145
C 1.2691 2.5121 -0.9066

Rotational constants (GHz): 0.546, 0.257, 0.214

O=S(=O)(N[C@@]12CCCCC[C@@H]1NCOC2)c1cc2ccccc2o1, C17H22N2O4S:

46
C17H22N2O4S
C -0.3985 0.8643 -0.5468
H 4.6579 -5.1557 -1.1108
C 4.2144 -3.0941 -1.5171
H 0.4047 1.9622 -2.1393
H -3.1043 1.2536 -0.6954
O 1.8920 -1.0844 0.4564
H -1.8062 -1.6959 -2.2022
C -0.5245 3.4607 -0.9023
O 0.7620 0.6006 2.6695
C 1.5604 -2.9496 1.7038
H -2.1844 0.0217 -2.4648
C 3.5067 -1.9558 -1.1595
H -3.3834 2.9715 0.9152
O -2.7470 -0.7827 -0.6655
H 1.1707 -3.5819 2.4811
H 0.5875 0.8837 -0.0811
C -1.8086 -0.7109 -1.7459
H 0.2194 3.5709 -0.1098
C -0.4754 2.0579 -1.5024
C -1.4347 0.8101 0.6001
C -2.3279 3.2480 0.9462
C 2.5161 -3.2589 0.6723
C 4.0857 -4.2941 -0.7987
H 4.8798 -3.0569 -2.3675
O -0.3179 -1.5063 3.4654
C -1.4991 2.0736 1.4654
H -2.2531 4.0200 1.7132
H -1.9781 4.9379 -0.3367
H -0.4824 2.3985 1.6775
H -3.5514 0.3798 0.7859
N -1.1530 -0.3585 1.4719
C 3.2429 -4.3935 0.2955
C -1.9139 3.8516 -0.4070
H -0.2360 4.1602 -1.6885
H -0.0384 -1.1289 -0.8696
H 3.5924 -1.0264 -1.7017
C 1.2344 -1.6492 1.5160
H -1.6862 -1.1895 1.2523
C 2.6740 -2.0797 -0.0598
N -0.4756 -0.3603 -1.3569
H -2.6310 3.5627 -1.1799
H -1.3355 1.9478 -2.1676
H 3.1488 -5.3208 0.8419
H -1.9183 1.7733 2.4266
C -2.8007 0.4658 0.0009
S 0.1157 -0.6427 2.4197

Rotational constants (GHz): 0.410, 0.157, 0.139

O=S(=O)(N[C@@]12CCCCC[C@H]1NCOC2)c1cc2ccccc2o1, C17H22N2O4S:

46
C17H22N2O4S
H -0.7741 -3.0539 2.0892
H 1.6000 1.1635 -2.4234
N -0.7867 -1.0164 0.2561
H -0.6488 6.8246 -0.6527
C -0.1092 -4.0100 -0.3709
H 1.5000 -3.6401 -1.7357
H -0.2627 -4.9402 -0.9214
H -1.3753 5.8031 -2.7657
H 2.3146 -1.8881 -0.5658
C 1.3393 0.2460 0.6663
C -1.2039 2.5941 1.3901
H -1.9890 3.3882 -2.8726
H 2.4067 0.0744 0.8576
C -0.8280 5.0349 0.5001
H 0.9172 0.7675 1.5217
O -1.8597 1.8037 -0.6328
O -1.3987 -0.2250 2.5127
H 0.1483 -5.2575 1.3475
H 1.6269 -4.4715 0.8362
C 1.2456 -1.7503 -0.7886
C -1.3223 5.1925 -1.8757
H 1.3394 -1.1432 -2.7484
S -1.8222 -0.1521 1.1529
H -0.9561 2.5959 2.4367
O -3.1272 -0.5384 0.7406
C 0.6622 -1.1247 0.4956
H 2.8209 0.3333 -1.4086
C 1.7424 0.4837 -1.5874
H 0.8452 -1.2675 2.6154
C -1.6158 1.5201 0.6789
C -1.5724 3.1287 -0.7734
C -1.1674 3.6792 0.4458
O 1.1811 1.0898 -0.4538
C -0.9083 5.7758 -0.6673
C -1.6659 3.8504 -1.9521
H 0.6252 -3.5952 2.9882
H -1.1001 -3.5964 -0.1799
H 0.0025 -2.8352 -2.1382
C 0.6650 -3.0817 -1.3049
C 0.2995 -3.2350 2.0105
H -0.5093 5.4915 1.4262
H 2.0955 -2.1034 1.7124
H -0.9988 -0.9175 -0.7329
C 0.5505 -4.3165 0.9683
C 1.0174 -1.9190 1.7577
N 1.0568 -0.7620 -1.8546

Rotational constants (GHz): 0.482, 0.159, 0.142

O=S(=O)(N[C@@]12CCCCS[C@@H]1SCC2)[C@@H]1CCOc2snnc21, C13H19N3O3S4:

42
C13H19N3O3S4
H 1.1356 3.8852 -1.6187
O 1.1590 -2.0564 -0.6415
N -2.8024 0.1122 2.9502
N -0.3264 -0.0757 -0.3718
C -0.6449 -3.6943 1.4426
H -0.3877 -4.0130 2.4533
C 0.6915 2.5658 -3.2911
H 1.4546 0.5882 -3.5377
H 2.2468 -0.2192 0.8969
H -2.1950 -5.1887 1.2574
O -1.2825 -2.1811 -1.1245
C -0.4655 -2.1708 1.3606
H 0.4442 -1.8683 1.8784
C 0.8955 1.1400 -2.7817
H -0.0700 0.6397 -2.7121
H -0.1186 4.4791 -2.6902
C 2.3753 1.9038 1.3488
N -1.7034 -0.2290 2.3811
S 1.2590 3.2953 0.9624
C 1.5847 0.6333 1.0496
S -0.9861 3.0278 -1.0667
H -1.1841 0.2502 -0.7950
C -1.6573 -1.5276 1.9701
H 2.2239 0.1022 -1.4488
C 0.0050 2.2179 0.1999
S -3.8990 -1.1892 3.0273
H 2.6631 1.9573 2.3954
C 0.7345 0.9174 -0.1926
H 2.3230 1.8493 -1.3129
H -0.0589 2.5478 -4.0830
C -2.0686 -4.1191 1.1260
H -2.3420 -3.8302 0.1140
S -0.1888 -1.6742 -0.3522
H 1.6172 2.9291 -3.7458
C 1.6291 1.0157 -1.4430
C 0.2853 3.5793 -2.2283
H 0.9100 0.4255 1.8817
H 3.2701 1.9782 0.7345
O -3.0304 -3.5256 2.0328
C -2.7993 -2.2354 2.2606
H -0.7308 1.9515 0.9611
H 0.0344 -4.1944 0.7526

Rotational constants (GHz): 0.345, 0.142, 0.125

O=S(=O)(N[C@@]12CCCCS[C@@H]1SCC2)[C@H]1CCOc2snnc21, C13H19N3O3S4:

42
C13H19N3O3S4
S 3.8775 -1.3608 -2.5507
C -2.0873 -3.1573 1.2776
H -2.5133 0.8199 0.5528
S -0.2752 1.3322 -1.2578
O 4.2484 1.1673 -1.7288
C -0.0086 -1.3292 1.6731
C 3.4071 0.2239 -2.1594
N 2.2776 -1.8041 -2.9213
H -4.0349 -2.5192 0.7240
H -0.8482 1.9519 1.8034
C 3.6407 2.4763 -1.6899
H 0.1193 -0.7630 -0.7512
H 1.8506 3.4465 -1.0265
H -3.5244 -0.7408 -0.7569
H -1.8314 0.6540 3.6020
C 2.0505 0.3363 -2.3503
S -0.3845 -1.2710 3.4526
N 1.4672 -0.8190 -2.7714
C -0.6640 -0.0827 1.0407
N 0.0787 0.1086 -0.2232
S -0.3311 -2.9308 0.9131
H -0.2154 1.0060 4.2239
H 0.7305 1.1990 2.0375
C 2.2359 2.4338 -1.1211
H 1.0694 -1.2187 1.5454
C -2.6604 -1.1721 -0.2513
C -0.3463 1.0210 2.0536
C 1.3264 1.6037 -2.0261
C -0.7667 0.5117 3.4284
H 2.2594 1.9870 -0.1255
H 3.6410 2.8749 -2.7067
O -1.1718 0.9250 -2.2902
C -2.1858 -0.1860 0.8230
C -3.0470 -2.5584 0.2564
H -1.9029 -1.2706 -1.0272
H -2.2297 -4.2339 1.3588
H -2.2441 -2.7364 2.2711
H 4.3040 3.0719 -1.0714
H 1.0617 2.1553 -2.9320
H -3.1329 -3.2275 -0.6010
H -2.6592 -0.4176 1.7805
O -0.5806 2.4930 -0.4779

Rotational constants (GHz): 0.309, 0.148, 0.137